# Reaction energies (computed, gas phase, 298.15 K, ±0.04 eV)

reaction: type; ΔH (eV); ΔG (eV)
- NS(=O)(=O)C1(C(F)(F)NC(=O)c2ccnnc2)CNC2OCCC21 + chlorine (ClCl) → NS(=O)(=O)C1(C(F)(F)NC(=O)c2ccnnc2)CNC2OC(Cl)CC21 + hydrogen chloride (Cl): chlorination of a saturated carbon; -1.497; -1.453
- NS(=O)(=O)C1(C(F)(F)NC(=O)c2ccnnc2)CNC2OCCC21 + methane (C) → Cc1ccnnc1 + NS(=O)(=O)C1(C(F)(F)NC=O)CNC2OCCC21: exchange of groups with methane; 0.279; 0.106
- OCc1nccc(F)n1 + nitric acid (O[N+](=O)[O-]) → O=[N+]([O-])c1cc(F)nc(CO)n1 + water (O): nitration of the aromatic ring with nitric acid; -1.063; -1.010
- OCc1nccc(F)n1 + chlorine (ClCl) → OCc1ncc(Cl)c(F)n1 + hydrogen chloride (Cl): chlorination of the aromatic ring; -1.068; -1.049